**Computed enthalpies of homolysis (isolated molecules, 298.15 K, machine-learned potential, ±0.5 kcal/mol)**

Nc1ccc(Br)[nH]1:

| bond | radicals formed | enthalpy of homolysis (kcal/mol) |
| --- | --- | --- |
| C-N | [NH2] (amino radical) + Brc1cc[c][nH]1 | 108.8 |
| C-Br | Nc1cc[c][nH]1 + [Br] (bromine atom) | 86.7 |
| N-H | [NH]c1ccc(Br)[nH]1 + [H] (hydrogen atom) | 78.1 |
| C-H | Nc1[c]cc(Br)[nH]1 + [H] (hydrogen atom) | 119.4 |
| C-H | Nc1c[c]c(Br)[nH]1 + [H] (hydrogen atom) | 120.1 |
| N-H | NC1=CC=C(Br)[N]1 + [H] (hydrogen atom) | 75.0 |

Nc1ccc(O)[nH]1:

| bond | radicals formed | enthalpy of homolysis (kcal/mol) |
| --- | --- | --- |
| C-N | [NH2] (amino radical) + Oc1cc[c][nH]1 | 108.5 |
| C-O | Nc1cc[c][nH]1 + [OH] (hydroxyl radical) | 114.8 |
| N-H | [NH]c1ccc(O)[nH]1 + [H] (hydrogen atom) | 75.2 |
| C-H | Nc1[c]cc(O)[nH]1 + [H] (hydrogen atom) | 119.3 |
| C-H | Nc1c[c]c(O)[nH]1 + [H] (hydrogen atom) | 119.8 |
| O-H | Nc1ccc([O])[nH]1 + [H] (hydrogen atom) | 62.2 |
| N-H | NC1=CC=C(O)[N]1 + [H] (hydrogen atom) | 67.0 |

O=Cc1ccc(F)[nH]1:

| bond | radicals formed | enthalpy of homolysis (kcal/mol) |
| --- | --- | --- |
| C-C | [CH]=O (formyl radical) + Fc1cc[c][nH]1 | 111.9 |
| C-F | O=Cc1cc[c][nH]1 + [F] (fluorine atom) | 129.2 |
| C-H | O=[C]c1ccc(F)[nH]1 + [H] (hydrogen atom) | 92.2 |
| C-H | O=Cc1[c]cc(F)[nH]1 + [H] (hydrogen atom) | 119.8 |
| C-H | O=Cc1c[c]c(F)[nH]1 + [H] (hydrogen atom) | 121.4 |
| N-H | O=CC1=CC=C(F)[N]1 + [H] (hydrogen atom) | 90.4 |

O=Cc1ccc(O)[nH]1:

| bond | radicals formed | enthalpy of homolysis (kcal/mol) |
| --- | --- | --- |
| C-C | [CH]=O (formyl radical) + Oc1cc[c][nH]1 | 113.0 |
| C-O | O=Cc1cc[c][nH]1 + [OH] (hydroxyl radical) | 116.9 |
| C-H | O=[C]c1ccc(O)[nH]1 + [H] (hydrogen atom) | 92.0 |
| C-H | O=Cc1[c]cc(O)[nH]1 + [H] (hydrogen atom) | 119.6 |
| C-H | O=Cc1c[c]c(O)[nH]1 + [H] (hydrogen atom) | 120.2 |
| O-H | [O]c1ccc(C=O)[nH]1 + [H] (hydrogen atom) | 71.2 |
| N-H | O=CC1=CC=C(O)[N]1 + [H] (hydrogen atom) | 85.1 |

O=[N+]([O-])c1ccc[nH]1:

| bond | radicals formed | enthalpy of homolysis (kcal/mol) |
| --- | --- | --- |
| C-H | O=[N+]([O-])c1[c]cc[nH]1 + [H] (hydrogen atom) | 121.6 |
| C-H | O=[N+]([O-])c1c[c]c[nH]1 + [H] (hydrogen atom) | 120.1 |
| C-H | O=[N+]([O-])c1cc[c][nH]1 + [H] (hydrogen atom) | 120.3 |
| N-H | O=[N+]([O-])C1=CC=C[N]1 + [H] (hydrogen atom) | 100.0 |
| C-N | O=[N+][O-] + [c]1ccc[nH]1 | 81.4 |

OB(O)c1ccc[nH]1:

| bond | radicals formed | enthalpy of homolysis (kcal/mol) |
| --- | --- | --- |
| B-O | [OH] (hydroxyl radical) + O[B]c1ccc[nH]1 | 148.7 |
| C-B | O[B]O + [c]1ccc[nH]1 | 130.2 |
| O-H | [O]B(O)c1ccc[nH]1 + [H] (hydrogen atom) | 116.8 |
| C-H | OB(O)c1[c]cc[nH]1 + [H] (hydrogen atom) | 118.0 |
| C-H | OB(O)c1c[c]c[nH]1 + [H] (hydrogen atom) | 119.4 |
| C-H | OB(O)c1cc[c][nH]1 + [H] (hydrogen atom) | 119.3 |
| N-H | OB(O)C1=CC=C[N]1 + [H] (hydrogen atom) | 96.7 |